# Calculated torsional profiles (gas phase, the rest relaxed at each angle, atoms numbered as in the SMILES, hydrogens last, ±0.004 eV)

## CC#COc1ccccc1

C3-O4-C5-C6 angle (degrees)  energy (eV)
0                            0.000
30                           0.034
60                           0.107
90                           0.147
120                          0.113
150                          0.039
180                          0.000
210                          0.039
240                          0.113
270                          0.147
300                          0.107
330                          0.034

## O=C1C[C@@H](CCl)C(=O)N1

C3-C4-C5-Cl6 angle (degrees)  energy (eV)
0                             0.218
30                            0.086
60                            0.000
90                            0.175
120                           0.356
150                           0.253
180                           0.163
210                           0.181
240                           0.204
270                           0.087
300                           0.024
330                           0.145

## CC(C)[N@@]1C[C@@H]1[C@@H]1CO1

C5-C6-C7-C8 angle (degrees)  energy (eV)
0                            0.252
30                           0.126
60                           0.050
90                           0.084
120                          0.106
150                          0.046
180                          0.020
210                          0.081
240                          0.103
270                          0.028
300                          0.000
330                          0.108

## COCS(C)(=O)=O

C1-O2-C3-S4 angle (degrees)  energy (eV)
0                            0.390
30                           0.248
60                           0.065
90                           0.000
120                          0.082
150                          0.109
180                          0.105
210                          0.109
240                          0.082
270                          0.000
300                          0.065
330                          0.248

## C[C@@H](O)[Si](C)(C)C

C1-C2-Si4-C5 angle (degrees)  energy (eV)
0                             0.101
30                            0.043
60                            0.000
90                            0.044
120                           0.101
150                           0.042
180                           0.001
210                           0.044
240                           0.101
270                           0.042
300                           0.000
330                           0.042